Electron affinities of radicals, computed (gas phase, 298.15 K, ±0.4 kcal/mol):

radical           anion              electron affinity (kcal/mol)
[CH2]C(=O)C1CCN1  [CH2-]C(=O)C1CCN1  47.3
CC(=O)[C]1CCN1    CC(=O)[C-]1CCN1    22.2
CC(=O)C1CC[N]1    CC(=O)C1CC[N-]1    24.3